Calculated conformers (isolated molecules, atoms numbered as in the SMILES, hydrogens last, ±0.004 eV)

COc1ccnc(C2CC2)c1:

| conformer | shape | energy above the lowest (eV) |
| --- | --- | --- |
| 1 | C1-O2-C3-C4 -179°; N6-C7-C8-C9 34° | 0.000 |
| 2 | C1-O2-C3-C4 -180°; N6-C7-C8-C9 145° | 0.078 |
| 3 | C1-O2-C3-C4 0°; N6-C7-C8-C9 -145° | 0.080 |
| 4 | C1-O2-C3-C4 180°; N6-C7-C8-C9 129° | 0.162 |
| 5 | C1-O2-C3-C4 0°; N6-C7-C8-C9 -45° | 0.168 |

COc1ccnc(CO)c1:

| conformer | shape | energy above the lowest (eV) |
| --- | --- | --- |
| 1 | C1-O2-C3-C4 180°; N6-C7-C8-O9 0°; C7-C8-O9-H18 -1°; hydrogen bond O9-H···N6 1.96 Å | 0.000 |
| 2 | C1-O2-C3-C4 -1°; N6-C7-C8-O9 -1°; C7-C8-O9-H18 1°; hydrogen bond O9-H···N6 1.97 Å | 0.014 |
| 3 | C1-O2-C3-C4 179°; N6-C7-C8-O9 -179°; C7-C8-O9-H18 -178° | 0.087 |
| 4 | C1-O2-C3-C4 0°; N6-C7-C8-O9 -179°; C7-C8-O9-H18 -180° | 0.107 |

COc1ccnc(Cc2ccccc2)c1:

| conformer | shape | energy above the lowest (eV) |
| --- | --- | --- |
| 1 | C1-O2-C3-C4 179°; N6-C7-C8-C9 -118°; C7-C8-C9-C10 -116° | 0.000 |
| 2 | C1-O2-C3-C4 -179°; N6-C7-C8-C9 -93°; C7-C8-C9-C10 -113° | 0.000 |
| 3 | C1-O2-C3-C4 179°; N6-C7-C8-C9 -107°; C7-C8-C9-C10 69° | 0.001 |
| 4 | C1-O2-C3-C4 -1°; N6-C7-C8-C9 86°; C7-C8-C9-C10 -69° | 0.008 |
| 5 | C1-O2-C3-C4 -1°; N6-C7-C8-C9 -109°; C7-C8-C9-C10 66° | 0.018 |

COc1ccnc(OC(C)=O)c1:

| conformer | shape | energy above the lowest (eV) |
| --- | --- | --- |
| 1 | C1-O2-C3-C4 -179°; N6-C7-O8-C9 119°; C7-O8-C9-C10 -178° | 0.000 |
| 2 | C1-O2-C3-C4 -180°; N6-C7-O8-C9 -81°; C7-O8-C9-C10 172° | 0.002 |
| 3 | C1-O2-C3-C4 1°; N6-C7-O8-C9 -81°; C7-O8-C9-C10 172° | 0.015 |
| 4 | C1-O2-C3-C4 180°; N6-C7-O8-C9 44°; C7-O8-C9-C10 24° | 0.096 |

COc1ccnc(S)c1:

| conformer | shape | energy above the lowest (eV) |
| --- | --- | --- |
| 1 | C1-O2-C3-C4 -180°; N6-C7-S8-H15 1° | 0.000 |
| 2 | C1-O2-C3-C4 0°; N6-C7-S8-H15 2° | 0.014 |
| 3 | C1-O2-C3-C4 0°; N6-C7-S8-H15 -180° | 0.054 |

CS(=O)(=O)c1cc(C2CC2)ccn1:

| conformer | shape | energy above the lowest (eV) |
| --- | --- | --- |
| 1 | C1-S2-C5-C6 -133°; C6-C7-C8-C9 35° | 0.000 |
| 2 | C1-S2-C5-C6 180°; C6-C7-C8-C9 -34° | 0.034 |
| 3 | C1-S2-C5-C6 -180°; C6-C7-C8-C9 145° | 0.047 |
| 4 | C1-S2-C5-C6 134°; C6-C7-C8-C9 -51° | 0.088 |